**Isomers, calculated (gas phase, 298.15 K)**

**C8H16O (±0.4 kcal/mol)**

isomer                relative enthalpy (kcal/mol)
CC(=O)CCCC(C)C        0.0
CCCCCCC(C)=O          1.3
CC(C)(C)CCCC=O        5.1
CC(C)CCCCC=O          7.3
C=C(C)CCCCCO          19.0
C=CCCCCCCO            22.0
OCCCCC1CCC1           26.1
CC(C)(C)CC[C@@H]1CO1  27.4
C=C(C)CCCCOC          27.8
OCCCCCC1CC1           28.6
COCCCC1CCC1           35.1
COCCCCC1CC1           37.4

**C8H14N2O3 (±0.2 kcal/mol)**

isomer                                 relative enthalpy (kcal/mol)
CC(=O)N(C)[C@@H]1CN[C@@H]2OOC[C@@H]21  0.0
CC(=O)N(C)[C@@H]1CN[C@H]2OOC[C@@H]12   0.7
CC(=O)N(C)[C@@H]1CN[C@@H]2OOC[C@H]21   21.2
CC(=O)N(C)[C@@H]1CN[C@H]2OOC[C@H]12    22.4

**C14H8F3N5O2 (±1 kcal/mol)**

isomer                                          relative enthalpy (kcal/mol)
O=Cn1nc(CC(=O)c2ccc3cncnc3c2)nc1C(F)(F)F        0.0
FC(F)(F)O[C@@H](c1cnc2ccoc2n1)c1n[nH]c2ccncc12  12.1
FC(F)(F)[C@@H]1Cc2c(ccnc2/N=N/c2ccc3nnoc3c2)O1  56.4

**C6H5N7O3S (±0.7 kcal/mol)**

isomer                          relative enthalpy (kcal/mol)
CC(=O)n1nnnc1Oc1nsc(C(N)=O)n1   0.0
CS(=O)(=O)c1nnnn1C(=O)c1cnnnc1  80.2
O=C(c1nnon1)N(O)CSc1cncnn1      103.3

**C8H12O (±0.19 kcal/mol)**

isomer            relative enthalpy (kcal/mol)
C=CC/C=C/C(=O)CC  0.0
C=CC/C=C\C(=O)CC  1.6

**C15H18O (±0.3 kcal/mol)**

isomer                               relative enthalpy (kcal/mol)
CC#C[C@@H]1CC[C@H](c2ccc(OC)cc2)C1   0.0
CC#C[C@@H]1CC[C@@H](c2ccc(OC)cc2)C1  0.2